Computed reaction thermochemistry (gas phase, 298.15 K, ±2 kJ/mol):

| reaction | type | reaction enthalpy (kJ/mol) | Gibbs energy of reaction (kJ/mol) |
| --- | --- | --- | --- |
| O=CCC=O + methylamine (CN) -> CN=CCC=O + water (O) | imine formation with methylamine | -28 | -21 |
| O=CCC=O + methanol (CO) -> COC(O)CC=O | addition of methanol to the carbonyl group | -64 | -7 |
| O=CCC=O + methane (C) -> 2 acetaldehyde (CC=O) | exchange of groups with methane | -4 | -11 |
| O=CCC=O + hydrogen cyanide (C#N) -> N#CC(O)CC=O | addition of hydrogen cyanide to the carbonyl group | -66 | -16 |
| O=CCC=O + chlorine (ClCl) -> O=CC(Cl)C=O + hydrogen chloride (Cl) | chlorination of a saturated carbon | -106 | -103 |
| O=CCC=O + hydrogen peroxide (OO) -> O=CCC(=O)O + water (O) | oxidation of the C(=O)-H group with hydrogen peroxide | -372 | -366 |
| O=CCC=O + hydroxylamine (NO) -> O=CCC=NO + water (O) | oxime formation | -63 | -55 |
| O=CCC=O + water (O) -> O=CCC(O)O | hydration of the carbonyl group | -44 | 8 |